Distorted molecules, computed forces (kJ/mol/Å, ±0.9) and positions (Å). Atoms in the order of the SMILES, hydrogens last

**COc1ccc(/C=C/[C@H](O)c2cccs2)cc1**

Energy above the relaxed shape: 59.6 kJ/mol

{"atoms": ["C", "O", "C", "C", "C", "C", "C", "C", "C", "O", "C", "C", "C", "C", "S", "C", "C", "H", "H", "H", "H", "H", "H", "H", "H", "H", "H", "H", "H", "H", "H"],
 "forces": [[-237.0, -46.9, 49.3], [22.5, -33.5, -17.8], [43.1, -107.9, -42.9], [-71.5, 151.0, 40.8], [-9.9, -39.0, -18.4], [-8.8, 53.8, 71.2], [146.3, -64.6, 90.1], [-97.9, -152.3, -246.5], [194.5, -61.2, -67.2], [-130.7, 31.2, -18.2], [-133.4, 48.7, -36.4], [165.2, -20.3, 16.7], [65.6, 3.5, 291.1], [-104.7, -79.9, -87.4], [21.7, -5.9, 29.7], [-20.8, -236.3, -217.3], [-25.0, -46.2, -43.4], [94.0, 120.3, -37.4], [60.0, -30.8, -2.8], [43.0, -3.2, -4.2], [44.7, -76.1, -7.1], [39.3, 37.6, 33.7], [-22.0, 93.4, 64.8], [-17.8, 88.5, 77.3], [-25.2, -4.1, 58.4], [35.7, 32.8, 37.0], [-0.7, 33.4, -29.8], [-142.2, -48.4, -111.0], [79.6, 82.2, -55.5], [-70.6, 224.9, 88.8], [62.9, 55.2, 94.8]],
 "positions": [[5.313, -1.045, 2.852], [4.465, -1.64, 1.875], [3.373, -0.948, 1.442], [2.631, -1.604, 0.439], [1.5, -0.97, -0.065], [1.105, 0.293, 0.393], [-0.093, 1.004, -0.114], [-0.824, 0.65, -1.134], [-2.063, 1.382, -1.623], [-2.169, 2.547, -0.85], [-3.241, 0.478, -1.618], [-4.236, 0.395, -2.596], [-5.248, -0.509, -2.292], [-5.124, -0.973, -0.97], [-3.7, -0.425, -0.244], [1.857, 0.893, 1.438], [2.993, 0.287, 1.925], [5.635, -0.117, 2.488], [6.079, -1.749, 3.074], [4.696, -0.866, 3.75], [2.898, -2.553, 0.06], [0.887, -1.504, -0.808], [-0.376, 1.876, 0.403], [-0.581, -0.246, -1.771], [-1.863, 1.637, -2.696], [-3.072, 2.841, -1.041], [-4.116, 0.85, -3.556], [-6.065, -0.704, -2.889], [-5.803, -1.686, -0.441], [1.574, 1.81, 1.784], [3.575, 0.776, 2.643]]}

Bond to hydrogen, length, relaxed length, force on H away from its neighbour:
C1–H18 1.048 1.091 148.5
C1–H19 1.064 1.084 63.0
C1–H20 1.104 1.092 -28.0
C4–H21 1.056 1.081 82.2
C5–H22 1.101 1.082 -62.8
C7–H23 1.053 1.082 115.1
C8–H24 1.126 1.084 -118.0
C9–H25 1.121 1.098 -61.3
O10–H26 0.969 0.960 -30.6
C12–H27 1.069 1.080 40.9
C13–H28 1.030 1.078 186.2
C14–H29 1.118 1.076 -127.1
C16–H30 1.020 1.084 251.9
C17–H31 1.046 1.078 125.9

**C[Si](C)(C)/C=C\C(=O)C[N+](=O)[O-]**

Energy above the relaxed shape: 347.1 kJ/mol

{"atoms": ["C", "Si", "C", "C", "C", "C", "C", "O", "C", "N", "O", "O", "H", "H", "H", "H", "H", "H", "H", "H", "H", "H", "H", "H", "H"],
 "forces": [[-87.4, -60.5, 288.7], [132.5, 53.9, 102.6], [-198.7, 211.2, -293.2], [-48.1, 486.5, 546.5], [183.1, 158.1, -123.4], [-16.0, 144.1, -88.0], [65.2, -891.0, 344.1], [194.0, 394.9, -198.5], [123.8, 85.7, 33.2], [-187.8, -55.5, -198.6], [13.6, 7.1, -88.4], [-166.2, 153.8, 334.5], [45.7, 226.4, -74.5], [-79.3, -77.0, -180.1], [101.6, -150.1, -4.6], [182.6, -222.1, 110.0], [107.0, 120.8, -149.3], [-129.5, -134.2, 275.2], [-179.1, -316.2, 127.9], [-147.5, -61.9, -270.9], [284.7, -97.7, -414.9], [-199.5, 6.1, 13.3], [-110.4, -109.7, 60.8], [12.9, 97.3, 80.1], [102.9, 29.5, -232.6]],
 "positions": [[-0.519, -1.083, 1.957], [0.426, -1.508, 0.425], [-0.674, -2.134, -0.884], [1.79, -2.829, 0.751], [1.443, 0.009, 0.016], [1.145, 1.278, -0.411], [-0.322, 1.857, -0.586], [-1.194, 0.997, -0.17], [-0.501, 3.193, -0.981], [-1.858, 3.471, -1.019], [-2.48, 3.179, -2.027], [-2.346, 3.806, -0.008], [-0.948, -2.13, 2.363], [0.113, -0.692, 2.869], [-1.342, -0.29, 1.842], [-1.519, -1.258, -1.141], [-1.235, -3.065, -0.474], [-0.118, -2.043, -1.989], [1.233, -3.613, 1.031], [2.507, -2.552, 1.705], [2.189, -3.059, -0.108], [2.602, -0.128, 0.019], [1.977, 2.008, -0.72], [0.022, 3.743, -0.24], [-0.058, 3.404, -1.879]]}

Bond to hydrogen, length, relaxed length, force on H away from its neighbour:
C1–H13 1.202 1.092 -238.7
C1–H14 1.176 1.091 -207.8
C1–H15 1.149 1.087 -176.0
C3–H16 1.244 1.087 -303.2
C3–H17 1.162 1.091 -201.2
C3–H18 1.240 1.091 -313.1
C4–H19 1.002 1.091 382.8
C4–H20 1.225 1.090 -311.3
C4–H21 0.975 1.091 505.3
C5–H22 1.167 1.088 -198.8
C6–H23 1.149 1.085 -166.0
C9–H24 1.061 1.087 112.8
C9–H25 1.023 1.087 254.7

**C=CC/C=C\O[C@H](C=C)c1ccc(C)cc1**

Energy above the relaxed shape: 824.7 kJ/mol

{"atoms": ["C", "C", "C", "C", "C", "O", "C", "C", "C", "C", "C", "C", "C", "C", "C", "C", "H", "H", "H", "H", "H", "H", "H", "H", "H", "H", "H", "H", "H", "H", "H", "H", "H", "H"],
 "forces": [[-853.3, -231.1, 878.0], [239.0, 14.4, -461.9], [-123.5, 469.8, 3.7], [407.0, -600.7, -127.4], [-30.7, 983.0, 482.3], [-592.6, -399.6, -451.7], [-161.8, 63.1, 766.6], [-566.9, -427.3, -582.6], [683.7, 401.4, 436.4], [659.6, 462.4, -906.5], [-495.0, -386.9, 551.6], [-346.8, 828.2, 271.7], [590.6, -739.3, -345.4], [-382.7, 416.9, -28.7], [-395.8, 653.5, 123.9], [-117.1, 690.1, -92.4], [755.0, 65.9, -637.4], [-61.5, 187.9, -163.8], [-23.8, -101.0, 279.6], [17.9, -47.6, -59.1], [76.1, -189.9, 226.2], [46.4, 87.1, 72.6], [79.2, -194.1, -112.8], [109.4, -47.2, -40.1], [74.0, 76.8, -15.4], [-456.0, -280.5, -33.0], [10.0, -13.2, 63.1], [183.8, -67.8, -124.9], [45.9, -294.5, -7.3], [38.7, -80.2, 9.7], [-2.8, -105.3, 37.8], [322.5, -212.5, -62.5], [216.5, -254.6, -175.2], [55.0, -727.1, 224.7]],
 "positions": [[3.817, -2.425, 1.436], [2.57, -1.9, 1.308], [1.429, -2.095, 2.167], [1.038, -0.547, 2.729], [-0.142, -0.233, 2.451], [-1.096, -0.713, 1.877], [-1.899, 0.187, 0.952], [-3.105, -0.467, 0.711], [-3.701, -0.667, -0.631], [-1.17, 0.667, -0.045], [-1.064, 2.111, -0.549], [-0.524, 2.445, -1.732], [0.19, 1.668, -2.403], [1.008, 2.128, -3.565], [0.43, 0.205, -1.953], [-0.314, -0.214, -0.877], [4.553, -2.454, 0.905], [4.005, -3.196, 2.344], [2.465, -1.33, 0.231], [0.473, -2.411, 1.781], [1.663, -2.557, 3.038], [1.785, -0.069, 3.279], [-0.466, 0.862, 2.975], [-2.287, 1.027, 1.636], [-3.654, -1.04, 1.485], [-4.505, -1.174, -0.814], [-3.268, -0.191, -1.523], [-1.833, 2.762, 0.052], [-0.644, 3.642, -1.936], [0.393, 2.196, -4.481], [1.211, 3.241, -3.474], [1.899, 1.707, -3.69], [1.027, -0.245, -2.612], [-0.194, -1.115, -0.646]]}

Bond to hydrogen, length, relaxed length, force on H away from its neighbour:
C1–H17 0.908 1.080 982.6
C1–H18 1.206 1.082 -253.1
C2–H19 1.223 1.085 -291.2
C3–H20 1.078 1.090 19.2
C3–H21 1.013 1.092 298.6
C4–H22 1.044 1.081 111.4
C5–H23 1.256 1.087 -236.6
C7–H24 1.151 1.098 -95.2
C8–H25 1.109 1.083 -87.1
C9–H26 0.968 1.081 531.9
C9–H27 1.100 1.081 -52.9
C11–H28 1.173 1.083 -222.1
C12–H29 1.220 1.083 -292.2
C14–H30 1.105 1.091 -34.5
C14–H31 1.135 1.088 -100.7
C14–H32 0.993 1.089 387.2
C15–H33 0.997 1.082 360.5
C16–H34 0.938 1.082 760.9

**NC(=O)[C@H]1C(=O)N[C@@H]1C1CC1**

Energy above the relaxed shape: 38.7 kJ/mol

{"atoms": ["N", "C", "O", "C", "C", "O", "N", "C", "C", "C", "C", "H", "H", "H", "H", "H", "H", "H", "H", "H", "H"],
 "forces": [[85.3, -95.1, -20.8], [-53.0, -19.9, -16.8], [17.9, 20.8, 10.3], [-49.0, 5.0, 113.9], [173.8, 44.8, -1.0], [-143.0, 18.1, -18.9], [-198.1, -218.4, 22.7], [146.1, 69.3, -233.3], [-174.9, -12.1, 1.0], [27.2, 231.2, 112.5], [-20.5, -52.1, 10.9], [-35.8, -1.6, -30.5], [-7.5, 76.1, 57.5], [66.4, 19.0, -89.8], [65.0, 71.1, -18.9], [20.9, -17.7, 183.8], [21.4, 13.6, 8.9], [-36.6, -28.0, 62.9], [35.2, -125.4, -129.2], [53.8, 15.9, -34.5], [5.3, -14.9, 9.4]],
 "positions": [[1.225, -3.034, -0.552], [0.311, -2.057, -0.655], [-0.632, -2.086, -1.428], [0.504, -0.952, 0.353], [1.943, -0.458, 0.559], [3.026, -0.969, 0.828], [1.63, 0.835, 0.209], [0.171, 0.467, -0.109], [-0.795, 1.285, 0.609], [-1.454, 2.441, -0.091], [-2.249, 1.216, 0.112], [2.055, -2.897, 0.023], [1.201, -3.82, -1.211], [-0.038, -1.224, 1.305], [2.179, 1.625, 0.001], [-0.015, 0.519, -1.257], [-0.704, 1.324, 1.682], [-1.082, 2.729, -1.09], [-1.689, 3.321, 0.604], [-3.064, 1.187, 0.847], [-2.433, 0.62, -0.772]]}

Bond to hydrogen, length, relaxed length, force on H away from its neighbour:
N1–H12 1.019 1.007 -46.6
N1–H13 1.026 1.004 -95.1
C4–H14 1.129 1.089 -112.2
N7–H15 0.984 1.007 97.3
C8–H16 1.164 1.091 -185.4
C9–H17 1.078 1.082 11.2
C10–H18 1.104 1.081 -76.5
C10–H19 1.146 1.078 -181.9
C11–H20 1.098 1.079 -63.5
C11–H21 1.082 1.080 -0.4